Calculated conformers (isolated molecules, atoms numbered as in the SMILES, hydrogens last, ±0.1 kcal/mol)

CC(C)(C)c1cccc(Sc2ccccc2C#N)c1

conformer	shape	relative energy (kcal/mol)
1	C1-C2-C5-C6 -118°; C8-C9-S10-C11 -88°; C9-S10-C11-C12 0°	0.00
2	C1-C2-C5-C6 179°; C8-C9-S10-C11 -60°; C9-S10-C11-C12 122°	0.15
3	C1-C2-C5-C6 -3°; C8-C9-S10-C11 -64°; C9-S10-C11-C12 116°	0.17
4	C1-C2-C5-C6 -179°; C8-C9-S10-C11 -140°; C9-S10-C11-C12 -126°	0.49

CC(C)(C)c1cccc(Sc2ccncc2Cc2cccnc2)n1

conformer	shape	relative energy (kcal/mol)
1	C1-C2-C5-C6 0°; C8-C9-S10-C11 -158°; C9-S10-C11-C12 -86°; C15-C16-C17-C18 112°; C16-C17-C18-C19 -45°	0.00
2	C1-C2-C5-C6 -3°; C8-C9-S10-C11 162°; C9-S10-C11-C12 85°; C15-C16-C17-C18 -112°; C16-C17-C18-C19 -140°	0.34
3	C1-C2-C5-C6 172°; C8-C9-S10-C11 -175°; C9-S10-C11-C12 -87°; C15-C16-C17-C18 106°; C16-C17-C18-C19 119°	0.72
4	C1-C2-C5-C6 1°; C8-C9-S10-C11 -159°; C9-S10-C11-C12 -124°; C15-C16-C17-C18 -121°; C16-C17-C18-C19 45°	1.59
5	C1-C2-C5-C6 -2°; C8-C9-S10-C11 175°; C9-S10-C11-C12 -104°; C15-C16-C17-C18 -89°; C16-C17-C18-C19 -94°	2.83

CC(C)(C)c1cccc([Si](C)(C)C)c1Nc1c[nH]cn1

conformer	shape	relative energy (kcal/mol)
1	C1-C2-C5-C6 0°; C8-C9-Si10-C11 -96°; C9-C14-N15-C16 -70°; C14-N15-C16-C17 -29°	0.00
2	C1-C2-C5-C6 -123°; C8-C9-Si10-C11 3°; C9-C14-N15-C16 84°; C14-N15-C16-C17 -10°	0.31
3	C1-C2-C5-C6 -174°; C8-C9-Si10-C11 -101°; C9-C14-N15-C16 -89°; C14-N15-C16-C17 -21°	2.46
4	C1-C2-C5-C6 1°; C8-C9-Si10-C11 20°; C9-C14-N15-C16 -73°; C14-N15-C16-C17 158°	3.32

CC(C)(C)c1cccc2c1COC[C@]2(C)OC(F)(F)F

conformer	shape	relative energy (kcal/mol)
1	C1-C2-C5-C6 -11°; C13-C14-O16-C17 -47°; C14-O16-C17-F18 -162°	0.00
2	C1-C2-C5-C6 -11°; C13-C14-O16-C17 84°; C14-O16-C17-F18 -47°	0.16
3	C1-C2-C5-C6 -106°; C13-C14-O16-C17 -55°; C14-O16-C17-F18 73°	1.03
4	C1-C2-C5-C6 -12°; C13-C14-O16-C17 -80°; C14-O16-C17-F18 24°	1.20
5	C1-C2-C5-C6 -108°; C13-C14-O16-C17 86°; C14-O16-C17-F18 -167°	1.68

CC(C)(C)c1cccc2c1CS[C@H]1CCO[C@]21[Si](C)(C)C

conformer	shape	relative energy (kcal/mol)
1	C1-C2-C5-C6 4°; O16-C17-Si18-C19 66°	0.00
2	C1-C2-C5-C6 -6°; O16-C17-Si18-C19 -37°	0.31

CC(C)(C)c1cccc2c[nH]nc12

conformer	shape	relative energy (kcal/mol)
1	C1-C2-C5-C6 0°	0.00
2	C1-C2-C5-C6 179°	3.65